Proton affinities, computed (isolated molecules, 298.15 K, machine-learned potential, ±0.6 kcal/mol):

CCc1cc(C(C)=O)cc(N(C)C)c1

ion formed	atom	proton affinity (kcal/mol)
CCc1cc(C(C)=O)cc([NH+](C)C)c1	N	225.4
CCc1cc(C(C)=[OH+])cc(N(C)C)c1	O	213.2

CCc1cc(C(N)=O)cc(-c2ccccc2)c1

ion formed	atom	proton affinity (kcal/mol)
CCc1cc(C(N)=[OH+])cc(-c2ccccc2)c1	O	216.9